**Enthalpies of isomers of C8H14N2O3 (calculated, gas phase, 298.15 K, from a machine-learned potential, ±0.2 kcal/mol)**

| isomer | relative enthalpy (kcal/mol) |
| --- | --- |
| CC(=O)N[C@@H]1C[C@H]2NOC[C@@H]2CO1 | 4.3 |
| CC(=O)N[C@@H]1C[C@@H]2NOC[C@H]2CO1 | 2.4 |
| CC(=O)N[C@@H]1C[C@H]2NOC[C@H]2CO1 | 0.1 |
| CC(=O)N[C@@H]1C[C@@H]2NOC[C@@H]2CO1 | 0.0 |